Calculated positions (Å), a relaxed molecule. Atoms in no particular order

atom x y z
C1 -0.910 -0.253 1.030
H2 -0.654 -1.621 -0.530
H3 -0.739 1.684 -2.941
C4 1.263 1.132 -2.183
H5 -2.034 0.329 -1.446
C6 -0.354 -0.582 -0.345
H7 -0.623 0.090 3.603
H8 1.646 -1.152 0.410
C9 1.151 -0.528 -0.321
C10 1.864 0.239 -1.144
H11 -2.035 -0.938 3.314
C12 -0.231 1.067 -2.210
O13 -1.630 0.674 1.293
C14 -0.954 0.311 -1.387
O15 -0.491 -1.148 1.942
H16 1.581 2.164 -2.006
H17 -0.511 -1.670 3.887
C18 -0.950 -0.893 3.273
H19 1.666 0.874 -3.167
H20 2.945 0.224 -1.070

Bonds of each atom but hydrogen, with their lengths:
C1: C6 1.519, O13 1.203, O15 1.345
C4: C10 1.496, C12 1.496, H16 1.094, H19 1.094
C6: C1 1.519, H2 1.097, C9 1.506, C14 1.498
C9: C6 1.506, H8 1.081, C10 1.332
C10: C4 1.496, C9 1.332, H20 1.084
C12: H3 1.083, C4 1.496, C14 1.331
O13: C1 1.203
C14: H5 1.082, C6 1.498, C12 1.331
O15: C1 1.345, C18 1.431
C18: H7 1.087, H11 1.087, O15 1.431, H17 1.083

Double bonds: C1=O13, C9=C10, C12=C14

SMILES: COC(=O)C1C=CCC=C1

Atoms in the order of the SMILES: C18, O15, C1, O13, C6, C14, C12, C4, C10, C9